Bond lengths and angles of CO/C=C\[C@H]1C[C@@H]1Oc1ccccc1, calculated (gas phase, atoms numbered as in the SMILES, hydrogens last)

bond	length (Å)
C1-O2	1.417
O2-C3	1.359
C3=C4	1.335
C4-C5	1.471
C5-C6	1.516
C6-C7	1.483
C7-O8	1.396
O8-C9	1.368
C9:C10	1.392
C10:C11	1.394
C11:C12	1.387
C12:C13	1.394
C13:C14	1.385
C7-C5	1.506
C14:C9	1.394
C1-H15	1.085
C1-H16	1.091
C1-H17	1.092
C3-H18	1.084
C4-H19	1.082
C5-H20	1.081
C6-H21	1.080
C6-H22	1.079
C7-H23	1.084
C10-H24	1.080
C11-H25	1.081
C12-H26	1.080
C13-H27	1.081
C14-H28	1.081

angle	value (degrees)
C1-O2-C3	113.9
O2-C3-C4	121.8
C3-C4-C5	123.9
C4-C5-C6	120.4
C4-C5-C7	119.4
C6-C5-C7	58.8
C5-C6-C7	60.3
C6-C7-O8	115.6
C6-C7-C5	60.9
O8-C7-C5	118.5
C7-O8-C9	116.2
O8-C9-C10	124.0
O8-C9-C14	115.6
C10-C9-C14	120.4